Bonds broken and formed (computed, isolated molecules, 298.15 K, bond dissociation enthalpies in kJ/mol, machine-learned potential, ±2 kJ/mol)

CC(=O)Nc1cncc(Br)c1 + F -> CC(=O)Nc1cncc(F)c1 + Br
Broken: C-Br in CC(=O)Nc1cncc(Br)c1 341.0, F-H in F 570.3
Formed: C-F in CC(=O)Nc1cncc(F)c1 524.8, Br-H in Br 364.7
ΔH = 911.3 - 889.5 = 21.8 kJ/mol

CC(=O)Nc1cncc(C(=O)O)c1 + Cl -> CCl + O=CNc1cncc(C(=O)O)c1
Broken: C-C in CC(=O)Nc1cncc(C(=O)O)c1 371.6, Cl-H in Cl 431.1
Formed: C-Cl in CCl 349.7, C-H in O=CNc1cncc(C(=O)O)c1 395.3
ΔH = 802.7 - 745.0 = 57.7 kJ/mol